Calculated conformers (gas phase, atoms numbered as in the SMILES, hydrogens last, ±0.4 kJ/mol):

**COC(=O)c1c(OCc2ccccc2)cccc1OC(F)(F)F**

conformer	shape	energy above the lowest (kJ/mol)
1	C1-O2-C3-O4 -2°; O2-C3-C5-C6 118°; C5-C6-O7-C8 164°; C6-O7-C8-C9 -65°; O7-C8-C9-C10 -31°	0.0
2	C1-O2-C3-O4 -2°; O2-C3-C5-C6 109°; C5-C6-O7-C8 164°; C6-O7-C8-C9 -65°; O7-C8-C9-C10 152°	1.9
3	C1-O2-C3-O4 -2°; O2-C3-C5-C6 -77°; C5-C6-O7-C8 175°; C6-O7-C8-C9 -70°; O7-C8-C9-C10 -24°	3.6
4	C1-O2-C3-O4 -3°; O2-C3-C5-C6 -80°; C5-C6-O7-C8 -177°; C6-O7-C8-C9 -180°; O7-C8-C9-C10 -81°	7.2

**CSCC[C@H](Br)c1ccncc1**

conformer	shape	energy above the lowest (kJ/mol)
1	C1-S2-C3-C4 65°; S2-C3-C4-C5 58°; C3-C4-C5-Br6 -178°; C4-C5-C7-C8 -114°	0.0
2	C1-S2-C3-C4 -71°; S2-C3-C4-C5 -62°; C3-C4-C5-Br6 -66°; C4-C5-C7-C8 -119°	1.2
3	C1-S2-C3-C4 101°; S2-C3-C4-C5 -62°; C3-C4-C5-Br6 -65°; C4-C5-C7-C8 60°	3.7
4	C1-S2-C3-C4 169°; S2-C3-C4-C5 -65°; C3-C4-C5-Br6 -63°; C4-C5-C7-C8 -121°	3.8
5	C1-S2-C3-C4 72°; S2-C3-C4-C5 -179°; C3-C4-C5-Br6 -176°; C4-C5-C7-C8 56°	4.9

**C[C@H]1[C@H]2[C@H]1[C@H](Cl)CS[C@@H]2C#N**

conformer	shape	energy above the lowest (kJ/mol)
1	differs in other angles	0.0
2	C2 on C3 equatorial; C2 on C4 equatorial; Cl6 on C5 axial; C10 on C9 equatorial	2.1